## Calculated electron affinities of radicals (isolated molecules, 298.15 K, from a machine-learned potential, ±0.02 eV)

radical: anion, electron affinity (eV)
- [NH]c1ccc(C(=O)O)o1: [NH-]c1ccc(C(=O)O)o1, 2.216
- O=C([C]1CC1)c1ccc([N+](=O)[O-])cc1: O=C(c1ccc([N+](=O)[O-])cc1)[C-]1CC1, 2.467
- CS(=O)(=O)[CH]C(CC=O)c1ccncc1: CS(=O)(=O)[CH-]C(CC=O)c1ccncc1, 2.507
- [CH2]S(=O)(=O)CC(CC=O)c1ccncc1: [CH2-]S(=O)(=O)CC(CC=O)c1ccncc1, 2.656
- [CH2]C(=O)OC=CC(=O)O: [CH2-]C(=O)OC=CC(=O)O, 2.856
- CS(=O)(=O)CC([CH]C=O)c1ccncc1: CS(=O)(=O)CC([CH-]C=O)c1ccncc1, 2.903
- Nc1ccc(C([O])=O)o1: Nc1ccc(C(=O)[O-])o1, 3.549
- CC(=O)OC=CC([O])=O: CC(=O)OC=CC(=O)[O-], 3.572